## Computed tautomers (gas phase, 298.15 K, ±1.9 kJ/mol)

tautomer A	tautomer B	ΔH (A to B) (kJ/mol)	ΔG (A to B) (kJ/mol)	B at equilibrium (%)
C=CCC(O)C=CC(=O)c1ccc(C)cc1	C=CCC(O)C=CC(=O)C1C=CC(=C)C=C1	123.8	124.6	<1
C=CCC(O)C=CC(=O)c1ccc(C)cc1	C=CCC(O)C=CC(O)=c1ccc(=C)cc1	105.8	110.7	<1
O=C1CCCC1Oc1ccccc1	OC1=CCCC1Oc1ccccc1	31.9	31.9	<1
O=C1CCCC1Oc1ccccc1	OC1=C(Oc2ccccc2)CCC1	36.6	35.7	<1
CC(=O)CC#CC[N+](=O)[O-]	C=C(O)CC#CC[N+](=O)[O-]	46.3	48.7	<1
CC(=O)CC#CC[N+](=O)[O-]	CC(=O)CC#CC=[N+]([O-])O	30.0	30.7	<1
CC(=O)CC#CC[N+](=O)[O-]	CC(O)=CC#CC=[N+]([O-])O	29.7	34.7	<1
CC(=O)CC#CC[N+](=O)[O-]	CC(O)=CC#CC[N+](=O)[O-]	7.3	10.3	2
C=CC(C)CCNC(C)=O	C=CC(C)CCN=C(C)O	59.7	61.4	<1
C=CC(C)CCNC(C)=O	C=CC(C)CCNC(=C)O	108.4	112.2	<1
O=C(C=CCF)CS	OC(C=CCF)=CS	29.2	30.1	<1
O=C(C=CCF)CS	OC(C=S)C=CCF	61.1	64.2	<1